Computed proton affinities (gas phase, 298.15 K, ±0.4 kcal/mol):

O=C(O)CC(=O)F:

ion formed,atom,proton affinity (kcal/mol)
O=C(F)CC(O)=[OH+],O,188.8

O=C(O)C[SiH3]:

ion formed,atom,proton affinity (kcal/mol)
OC(=[OH+])C[SiH3],O,194.4

O=C(S)CBr:

ion formed,atom,proton affinity (kcal/mol)
[OH+]=C(S)CBr,O,190.0
O=C([SH2+])CBr,S,174.8